# Calculated bond lengths and angles of C#Cn1c(F)nnc1[C@H](C)[C@@H]1OCC[C@H]1CCC (isolated molecules, atoms numbered as in the SMILES, hydrogens last)

bond	length (Å)
C1#C2	1.201
C2-N3	1.350
N3:C4	1.371
C4-F5	1.305
C4:N6	1.282
N6:N7	1.400
N7:C8	1.300
C8-C9	1.488
C9-C10	1.522
C9-C11	1.538
C11-O12	1.426
O12-C13	1.423
C13-C14	1.518
C14-C15	1.534
C15-C16	1.530
C16-C17	1.527
C17-C18	1.524
C8:N3	1.392
C15-C11	1.545
C1-H19	1.061
C9-H20	1.094
C10-H21	1.088
C10-H22	1.087
C10-H23	1.088
C11-H24	1.096
C13-H25	1.087
C13-H26	1.095
C14-H27	1.089
C14-H28	1.089
C15-H29	1.090
C16-H30	1.094
C16-H31	1.094
C17-H32	1.094
C17-H33	1.091
C18-H34	1.089
C18-H35	1.091
C18-H36	1.089

angle	value (degrees)
C1-C2-N3	178.9
C2-N3-C4	128.1
C2-N3-C8	128.8
C4-N3-C8	103.1
N3-C4-F5	120.0
N3-C4-N6	113.1
F5-C4-N6	126.9
C4-N6-N7	105.7
N6-N7-C8	108.7
N7-C8-C9	127.5
N7-C8-N3	109.5
C9-C8-N3	123.0
C8-C9-C10	110.9
C8-C9-C11	109.5